Acidities (computed, isolated molecules, 298.15 K, machine-learned potential, ±0.03 eV)

COC(=O)c1cc2ccc(NC(C)=O)cc2o1

ion formed: atom | deprotonation enthalpy (eV)
- COC(=O)c1cc2ccc([N-]C(C)=O)cc2o1: N | 14.791
- [CH2-]C(=O)Nc1ccc2cc(C(=O)OC)oc2c1: C | 15.671

COC(=O)c1cc2ccc(O)cc2o1

- COC(=O)c1cc2ccc([O-])cc2o1: O | 14.610

COC(=O)c1cc2ccc(S)cc2o1

- COC(=O)c1cc2ccc([S-])cc2o1: S | 14.369

COC(=O)c1ccc2cc(C(C)=O)oc2c1

- [CH2-]C(=O)c1cc2ccc(C(=O)OC)cc2o1: C | 15.292

COC(=O)c1ccc2cc(CO)oc2c1

- COC(=O)c1ccc2cc(C[O-])oc2c1: O | 15.638